Bond dissociation enthalpy by substituent (calculated, gas phase, 298.15 K, from a machine-learned potential, ±0.5 kcal/mol)

substituent	molecule	product	bond dissociation enthalpy (kcal/mol)
trifluoromethoxy	FC(F)(F)ON1C=CC=CC1	FC(F)(F)ON1C=C[C]=CC1 + [H]	112.4
4-(trifluoromethyl)phenyl	FC(F)(F)c1ccc(N2C=CC=CC2)cc1	FC(F)(F)c1ccc(N2C=C[C]=CC2)cc1 + [H]	111.8
propynyl	CC#CN1C=CC=CC1	CC#CN1C=C[C]=CC1 + [H]	111.3
tert-butyl	CC(C)(C)N1C=CC=CC1	CC(C)(C)N1C=C[C]=CC1 + [H]	111.1
methylsulfonyl	CS(=O)(=O)N1C=CC=CC1	CS(=O)(=O)N1C=C[C]=CC1 + [H]	111.9

substituent	molecule	product	bond dissociation enthalpy (kcal/mol)
aminomethyl	CC(=O)NCCC(C)CN	CC(=O)NC[CH]C(C)CN + [H]	98.5
hydroxymethyl	CC(=O)NCCC(C)CO	CC(=O)NC[CH]C(C)CO + [H]	96.0
methoxycarbonyl	COC(=O)C(C)CCNC(C)=O	COC(=O)C(C)[CH]CNC(C)=O + [H]	100.3
ethynyl	C#CC(C)CCNC(C)=O	C#CC(C)[CH]CNC(C)=O + [H]	101.0
methylsulfonyl	CC(=O)NCCC(C)S(C)(=O)=O	CC(=O)NC[CH]C(C)S(C)(=O)=O + [H]	97.4

substituent	molecule	product	bond dissociation enthalpy (kcal/mol)
methyl	C#CCCc1cccc(C)c1	C#CCCc1cc[c]c(C)c1 + [H]	112.8
methylthio	C#CCCc1cccc(SC)c1	C#CCCc1cc[c]c(SC)c1 + [H]	112.3
hydroxymethyl	C#CCCc1cccc(CO)c1	C#CCCc1cc[c]c(CO)c1 + [H]	112.9
ethyl	C#CCCc1cccc(CC)c1	C#CCCc1cc[c]c(CC)c1 + [H]	112.8
bromo	C#CCCc1cccc(Br)c1	C#CCCc1cc[c]c(Br)c1 + [H]	114.3